# Bond dissociation enthalpy by substituent (calculated, isolated molecules, 298.15 K, ±2 kJ/mol)

substituent: molecule, product, bond dissociation enthalpy (kJ/mol)
- fluoro: FCOc1cccc(Cl)c1, [O]CF + Clc1c[c]ccc1, 411.1
- methylthio: CSCOc1cccc(Cl)c1, CSC[O] + Clc1c[c]ccc1, 417.1
- chloro: ClCOc1cccc(Cl)c1, [O]CCl + Clc1c[c]ccc1, 417.2
- acetoxy: CC(=O)OCOc1cccc(Cl)c1, CC(=O)OC[O] + Clc1c[c]ccc1, 417.4
- bromo: Clc1cccc(OCBr)c1, Clc1c[c]ccc1 + [O]CBr, 417.9
- hydroxy: OCOc1cccc(Cl)c1, [O]CO + Clc1c[c]ccc1, 418.4
- mercapto: SCOc1cccc(Cl)c1, [O]CS + Clc1c[c]ccc1, 420.0
- methoxy: COCOc1cccc(Cl)c1, COC[O] + Clc1c[c]ccc1, 421.1
- nitro: O=[N+]([O-])COc1cccc(Cl)c1, [O]C[N+](=O)[O-] + Clc1c[c]ccc1, 421.4
- carbamoyl: NC(=O)COc1cccc(Cl)c1, NC(=O)C[O] + Clc1c[c]ccc1, 421.4
- acetyl: CC(=O)COc1cccc(Cl)c1, CC(=O)C[O] + Clc1c[c]ccc1, 422.3
- formyl: O=CCOc1cccc(Cl)c1, [O]CC=O + Clc1c[c]ccc1, 423.9
- amino: NCOc1cccc(Cl)c1, NC[O] + Clc1c[c]ccc1, 424.6
- trifluoromethyl: FC(F)(F)COc1cccc(Cl)c1, [O]CC(F)(F)F + Clc1c[c]ccc1, 424.6
- carboxy: O=C(O)COc1cccc(Cl)c1, [O]CC(=O)O + Clc1c[c]ccc1, 425.0
- dimethylamino: CN(C)COc1cccc(Cl)c1, CN(C)C[O] + Clc1c[c]ccc1, 425.3
- cyclopropyl: Clc1cccc(OCC2CC2)c1, Clc1c[c]ccc1 + [O]CC1CC1, 425.9
- methylsulfonyl: CS(=O)(=O)COc1cccc(Cl)c1, CS(=O)(=O)C[O] + Clc1c[c]ccc1, 426.1
- tert-butyl: CC(C)(C)COc1cccc(Cl)c1, CC(C)(C)C[O] + Clc1c[c]ccc1, 426.2
- H: COc1cccc(Cl)c1, C[O] + Clc1c[c]ccc1, 426.9
- vinyl: C=CCOc1cccc(Cl)c1, C=CC[O] + Clc1c[c]ccc1, 427.1
- cyano: N#CCOc1cccc(Cl)c1, N#CC[O] + Clc1c[c]ccc1, 427.3
- acetamido: CC(=O)NCOc1cccc(Cl)c1, CC(=O)NC[O] + Clc1c[c]ccc1, 427.3
- phenyl: Clc1cccc(OCc2ccccc2)c1, Clc1c[c]ccc1 + [O]Cc1ccccc1, 427.4
- ethynyl: C#CCOc1cccc(Cl)c1, C#CC[O] + Clc1c[c]ccc1, 427.5
- hydroxymethyl: OCCOc1cccc(Cl)c1, [O]CCO + Clc1c[c]ccc1, 427.8
- isopropyl: CC(C)COc1cccc(Cl)c1, CC(C)C[O] + Clc1c[c]ccc1, 427.9
- aminomethyl: NCCOc1cccc(Cl)c1, NCC[O] + Clc1c[c]ccc1, 428.0
- ethyl: CCCOc1cccc(Cl)c1, CCC[O] + Clc1c[c]ccc1, 428.2
- benzyl: Clc1cccc(OCCc2ccccc2)c1, Clc1c[c]ccc1 + [O]CCc1ccccc1, 428.3
- methyl: CCOc1cccc(Cl)c1, CC[O] + Clc1c[c]ccc1, 428.4
- methoxycarbonyl: COC(=O)COc1cccc(Cl)c1, COC(=O)C[O] + Clc1c[c]ccc1, 428.6